**Computed enthalpies of isomers of C11H11N3OS (gas phase, 298.15 K, ±0.3 kcal/mol)**

isomer: relative enthalpy (kcal/mol)
- CCOc1ccccc1/N=C/c1ncns1: 0.0
- CCOc1ccccc1/N=C\c1ncns1: 1.8